**Conformers, calculated (gas phase, atoms numbered as in the SMILES, hydrogens last, ±0.1 kcal/mol)**

Nc1ccc(CC#Cc2ccco2)cc1:

conformer: shape | ΔE (kcal/mol)
1: H16-N1-C2-C3 156°; C4-C5-C6-C7 -161° | 0.00
2: H16-N1-C2-C3 158°; C4-C5-C6-C7 55° | 0.21
3: H16-N1-C2-C3 -27°; C4-C5-C6-C7 85° | 0.39
4: H16-N1-C2-C3 -157°; C4-C5-C6-C7 92° | 0.41
5: H16-N1-C2-C3 156°; C4-C5-C6-C7 87° | 0.44

COC(=O)c1cccc(Cl)c1:

1: C1-O2-C3-O4 0°; O2-C3-C5-C6 180° | 0.00
2: C1-O2-C3-O4 0°; O2-C3-C5-C6 1° | 0.11

C=C[C@@H]1N[C@@H](Sc2cccc(C)c2)CC[C@@H]1Br:

1: C1-C2-C3-N4 -18°; N4-C5-S6-C7 -68°; C5-S6-C7-C8 -77°; C2 on C3 axial; S6 on C5 equatorial; Br17 on C16 equatorial | 0.00
2: C1-C2-C3-N4 -19°; N4-C5-S6-C7 -77°; C5-S6-C7-C8 65°; C2 on C3 axial; S6 on C5 equatorial; Br17 on C16 equatorial | 0.33
3: C1-C2-C3-N4 -18°; N4-C5-S6-C7 72°; C5-S6-C7-C8 -73°; C2 on C3 axial; S6 on C5 equatorial; Br17 on C16 equatorial | 0.34
4: C1-C2-C3-N4 -105°; N4-C5-S6-C7 -63°; C5-S6-C7-C8 -75°; C2 on C3 axial; S6 on C5 equatorial; Br17 on C16 equatorial | 0.75
5: C1-C2-C3-N4 -109°; N4-C5-S6-C7 -66°; C5-S6-C7-C8 105°; C2 on C3 axial; S6 on C5 equatorial; Br17 on C16 equatorial | 0.75

C=C[C@@H]1N[C@@H](Sc2cccc(C)c2)CC[C@H]1Br:

1: C1-C2-C3-N4 -18°; N4-C5-S6-C7 -70°; C5-S6-C7-C8 92°; C2 on C3 axial; S6 on C5 equatorial; Br17 on C16 axial | 0.00
2: C1-C2-C3-N4 -18°; N4-C5-S6-C7 62°; C5-S6-C7-C8 94°; C2 on C3 axial; S6 on C5 equatorial; Br17 on C16 axial | 0.48
3: C1-C2-C3-N4 141°; N4-C5-S6-C7 -81°; C5-S6-C7-C8 38°; C2 on C3 axial; S6 on C5 equatorial; Br17 on C16 axial | 0.80
4: C1-C2-C3-N4 140°; N4-C5-S6-C7 -81°; C5-S6-C7-C8 31°; C2 on C3 axial; S6 on C5 equatorial; Br17 on C16 axial | 0.80
5: C1-C2-C3-N4 142°; N4-C5-S6-C7 -81°; C5-S6-C7-C8 47°; C2 on C3 axial; S6 on C5 equatorial; Br17 on C16 axial | 0.87